## Conformers of C[Si](C)(CNC(=O)[C@H]1NCC[C@H]2CCCC[C@@H]21)[C@H]1C[C@H](S)CCN1, computed (isolated molecules, atoms numbered as in the SMILES, hydrogens last, ±0.1 kcal/mol)

conformer: shape | energy above the lowest (kcal/mol)
1: C1-Si2-C4-N5 -52°; Si2-C4-N5-C6 -87°; C4-N5-C6-O7 3°; N5-C6-C8-N9 135°; C1-Si2-C18-C19 41°; hydrogen bond N24-H···O7 2.09 Å | 0.00
2: C1-Si2-C4-N5 -51°; Si2-C4-N5-C6 -86°; C4-N5-C6-O7 3°; N5-C6-C8-N9 134°; C1-Si2-C18-C19 41°; hydrogen bond N24-H···O7 2.10 Å | 0.83
3: C1-Si2-C4-N5 -22°; Si2-C4-N5-C6 -49°; C4-N5-C6-O7 6°; N5-C6-C8-N9 125°; C1-Si2-C18-C19 -24°; hydrogen bond N24-H···O7 1.99 Å | 5.07
4: C1-Si2-C4-N5 -68°; Si2-C4-N5-C6 -121°; C4-N5-C6-O7 -5°; N5-C6-C8-N9 29°; C1-Si2-C18-C19 164° | 5.36
5: C1-Si2-C4-N5 46°; Si2-C4-N5-C6 -91°; C4-N5-C6-O7 -2°; N5-C6-C8-N9 35°; C1-Si2-C18-C19 43° | 7.46